Tautomeric equilibria, computed (gas phase, 298.15 K, ±0.4 kcal/mol)

tautomer A	tautomer B	ΔH (A to B) (kcal/mol)	ΔG (A to B) (kcal/mol)
CS(=O)(=O)CCCC=O	CS(=O)(=O)CCC=CO	5.5	6.5